## Heats of reaction, computed (isolated molecules, 298.15 K, machine-learned potential, ±3 kJ/mol)

| reaction | reaction enthalpy (kJ/mol) | ΔG (kJ/mol) |
| --- | --- | --- |
| CN(C)c1cc2cccc(CO)c2[nH]1 → CN(C)c1cc2cccc(C=O)c2[nH]1 + [H][H] (hydrogen) | 46 | 10 |
| CN(C)c1cc2cccc(N(C)C)c2[nH]1 + ClCl (chlorine) → CN(C)c1cc2cccc(N(C)CCl)c2[nH]1 + Cl (hydrogen chloride) | -142 | -141 |
| CN(C)c1cc2cccc(O)c2[nH]1 + ClCl (chlorine) → CN(C)c1cc2cc(Cl)cc(O)c2[nH]1 + Cl (hydrogen chloride) | -124 | -122 |
| CN(C)c1cc2ccccc2[nH]1 + ClCl (chlorine) → CN(C)c1cc2c(Cl)cccc2[nH]1 + Cl (hydrogen chloride) | -129 | -126 |
| CN(C)c1cccc2cc(Br)[nH]c12 + Cl (hydrogen chloride) → CN(C)c1cccc2cc(Cl)[nH]c12 + Br (hydrogen bromide) | 9 | 8 |
| CN(C)c1cccc2cc(C(=O)O)[nH]c12 + CO (methanol) → COC(=O)c1cc2cccc(N(C)C)c2[nH]1 + O (water) | -21 | -16 |
| CN(C)c1cccc2cc(C(C)(C)C)[nH]c12 + C (methane) → CC (ethane) + CC(C)c1cc2cccc(N(C)C)c2[nH]1 | 22 | 15 |
| CN(C)c1cccc2cc(C3CC3)[nH]c12 + [H][H] (hydrogen) → CCCc1cc2cccc(N(C)C)c2[nH]1 | -150 | -118 |